**Conformers (calculated, isolated molecules, atoms numbered as in the SMILES, hydrogens last, from a machine-learned potential, ±0.4 kJ/mol)**

O=C(Nc1cnco1)[C@H]1CC[C@H]2[C@H]3CCC[C@H]3CO[C@H]21:

conformer: shape, ΔE (kJ/mol)
1: O1-C2-N3-C4 -1°; C2-N3-C4-C5 1°; O1-C2-C9-C10 88°; C11 on C12 axial; C14 on C13 equatorial; C16 on C17 axial; C9 on C20 equatorial; hydrogen bond N3-H···O19 1.88 Å, 0.00
2: O1-C2-N3-C4 0°; C2-N3-C4-C5 -1°; O1-C2-C9-C10 83°; hydrogen bond N3-H···O19 1.86 Å, 9.51
3: O1-C2-N3-C4 -7°; C2-N3-C4-C5 9°; O1-C2-C9-C10 10°; hydrogen bond N3-H···O19 2.07 Å, 16.10

O=C(Nc1cnco1)[C@H]1CC[C@H]2[C@H]3CCC[C@@H]3CO[C@@H]21:

1: O1-C2-N3-C4 -1°; C2-N3-C4-C5 1°; O1-C2-C9-C10 16°; hydrogen bond N3-H···O19 2.03 Å, 0.00
2: O1-C2-N3-C4 -5°; C2-N3-C4-C5 104°; O1-C2-C9-C10 11°; hydrogen bond N3-H···O19 2.06 Å, 10.34